## Conformers (computed, gas phase, atoms numbered as in the SMILES, hydrogens last, ±0.1 kcal/mol)

### O=C(CBr)C(=O)CC1CC1

| conformer | shape | relative energy (kcal/mol) |
| --- | --- | --- |
| 1 | O1-C2-C3-Br4 108°; O1-C2-C5-O6 155°; C2-C5-C7-C8 173°; C5-C7-C8-C9 -157° | 0.00 |
| 2 | O1-C2-C3-Br4 107°; O1-C2-C5-O6 154°; C2-C5-C7-C8 -176°; C5-C7-C8-C9 85° | 0.05 |
| 3 | O1-C2-C3-Br4 1°; O1-C2-C5-O6 169°; C2-C5-C7-C8 -85°; C5-C7-C8-C9 84° | 0.66 |
| 4 | O1-C2-C3-Br4 -3°; O1-C2-C5-O6 -174°; C2-C5-C7-C8 70°; C5-C7-C8-C9 73° | 0.84 |
| 5 | O1-C2-C3-Br4 1°; O1-C2-C5-O6 176°; C2-C5-C7-C8 174°; C5-C7-C8-C9 -89° | 0.95 |

### CC(=O)[C@@]12CCN[C@@H]1CCCN(C(F)(F)F)[C@@H](C#N)C2

| conformer | shape | relative energy (kcal/mol) |
| --- | --- | --- |
| 1 | C1-C2-C4-C5 52°; C11-N12-C13-F14 -49° | 0.00 |
| 2 | C1-C2-C4-C5 -157°; C11-N12-C13-F14 71° | 2.21 |
| 3 | C1-C2-C4-C5 15°; C11-N12-C13-F14 71° | 2.91 |
| 4 | C1-C2-C4-C5 -137°; C11-N12-C13-F14 45° | 3.02 |

### CC(=O)[C@@]12CCN[C@@H]1CCCN(C(F)(F)F)[C@H](C#N)C2

| conformer | shape | relative energy (kcal/mol) |
| --- | --- | --- |
| 1 | C1-C2-C4-C5 -106°; C11-N12-C13-F14 -69° | 0.00 |
| 2 | C1-C2-C4-C5 68°; C11-N12-C13-F14 171° | 0.81 |
| 3 | C1-C2-C4-C5 -92°; C11-N12-C13-F14 179° | 2.03 |
| 4 | C1-C2-C4-C5 65°; C11-N12-C13-F14 -66° | 3.01 |
| 5 | C1-C2-C4-C5 65°; C11-N12-C13-F14 -65° | 4.29 |

### CC(=O)[C@@]12CCN[C@H]1CCCN(C(F)(F)F)[C@@H](C#N)C2

| conformer | shape | relative energy (kcal/mol) |
| --- | --- | --- |
| 1 | C1-C2-C4-C5 -71°; C11-N12-C13-F14 -172° | 0.00 |
| 2 | C1-C2-C4-C5 -7°; C11-N12-C13-F14 70° | 1.91 |
| 3 | C1-C2-C4-C5 72°; C11-N12-C13-F14 69° | 2.01 |
| 4 | C1-C2-C4-C5 -72°; C11-N12-C13-F14 -171° | 2.72 |

### CC(=O)[C@@]12CCN[C@H]1CCCN(C(F)(F)F)[C@H](C#N)C2

| conformer | shape | relative energy (kcal/mol) |
| --- | --- | --- |
| 1 | C1-C2-C4-C5 -69°; C11-N12-C13-F14 49° | 0.00 |
| 2 | C1-C2-C4-C5 -70°; C11-N12-C13-F14 170° | 0.06 |
| 3 | C1-C2-C4-C5 -89°; C11-N12-C13-F14 49° | 0.87 |
| 4 | C1-C2-C4-C5 -54°; C11-N12-C13-F14 68° | 1.25 |
| 5 | C1-C2-C4-C5 90°; C11-N12-C13-F14 63° | 2.51 |

### C=CCN/C=C/Cl

| conformer | shape | relative energy (kcal/mol) |
| --- | --- | --- |
| 1 | C1-C2-C3-N4 121°; C2-C3-N4-C5 -180°; C3-N4-C5-C6 -11° | 0.00 |
| 2 | C1-C2-C3-N4 -12°; C2-C3-N4-C5 -180°; C3-N4-C5-C6 -12° | 0.50 |
| 3 | C1-C2-C3-N4 1°; C2-C3-N4-C5 73°; C3-N4-C5-C6 7° | 0.73 |
| 4 | C1-C2-C3-N4 123°; C2-C3-N4-C5 72°; C3-N4-C5-C6 13° | 0.86 |
| 5 | C1-C2-C3-N4 129°; C2-C3-N4-C5 -65°; C3-N4-C5-C6 -11° | 1.10 |